Isomers, computed (gas phase, 298.15 K):

C8H14O4 (±0.9 kJ/mol):

isomer,ΔH relative to the lowest isomer listed (kJ/mol)
O=C(/C=C\[C@H](O)CCO)CCO,6.3
O=C(/C=C/[C@H](O)CCO)CCO,0.0

C14H18ClN3O4 (±1.3 kJ/mol):

isomer,ΔH relative to the lowest isomer listed (kJ/mol)
COC(=O)[C@H]1CC[C@@](Cl)(/C=N\O)CNc2ccc(CO)nc21,26.0
COC(=O)[C@H]1CC[C@](Cl)(/C=N\O)CNc2ccc(CO)nc21,22.6
COC(=O)[C@H]1CC[C@](Cl)(/C=N/O)CNc2ccc(CO)nc21,10.3
COC(=O)[C@H]1CC[C@@](Cl)(/C=N/O)CNc2ccc(CO)nc21,0.0

C12H15F2NO4S (±4 kJ/mol):

isomer,ΔH relative to the lowest isomer listed (kJ/mol)
C[C@H]1CCO[C@@H](NS(=O)(=O)c2cccc(C(F)F)c2)O1,34.8
COC(=O)Nc1csc(O[C@H]2CC[C@H](O)[C@H]2C(F)F)c1,0.0